# Isomers of C12H15NO (calculated, isolated molecules, 298.15 K, ±3 kJ/mol)

isomer	enthalpy above the lowest of these (kJ/mol)
CC(=O)/C=C/N(C)Cc1ccccc1	0
C=CCN(C)/C=C/Oc1ccccc1	143